**Isomers (computed, isolated molecules, 298.15 K)**

**C9H14O3 (±0.2 kcal/mol)**

isomer,ΔH relative to the lowest isomer listed (kcal/mol)
C=C(CO/C=C/CCO)[C@H]1CO1,0.5
C=C(CO/C=C\CCO)[C@H]1CO1,0.0

**C9H16F3NO (±0.6 kcal/mol)**

isomer,ΔH relative to the lowest isomer listed (kcal/mol)
CO[C@]1(C(F)(F)F)CCC[C@@H]1N(C)C,40.0
CN(C)[C@H]1CCCC[C@@H]1OC(F)(F)F,21.8
C[C@H]1C[C@@H](CO)CC[C@H](C(F)(F)F)N1,18.4
CC(C)(C)O[C@H]1CCCN1C(F)(F)F,16.4
CC[C@H]1C[C@](C)(C(F)(F)F)C[C@@]1(N)O,0.0

**C11H17N5O3 (±0.3 kcal/mol)**

isomer,ΔH relative to the lowest isomer listed (kcal/mol)
O=[N+]([O-])[C@H]1C[C@H](COc2ncn[nH]2)C[C@H]2CCN[C@H]21,3.1
O=[N+]([O-])[C@H]1C[C@H](COc2ncn[nH]2)C[C@@H]2CCN[C@H]21,3.1
O=[N+]([O-])[C@H]1C[C@H](COc2ncn[nH]2)C[C@H]2CCN[C@@H]21,1.7
O=[N+]([O-])[C@H]1C[C@@H](COc2ncn[nH]2)C[C@H]2CCN[C@@H]21,0.0

**C6H7F3O3 (±0.5 kcal/mol)**

isomer,ΔH relative to the lowest isomer listed (kcal/mol)
O[C@H](/C=C/OC(F)(F)F)[C@@H]1CO1,38.3
C=CO[C@H](/C=C\O)OC(F)(F)F,26.7
CC(=O)[C@H](O)/C=C\OC(F)(F)F,8.7
COC(=O)/C=C\[C@H](O)C(F)(F)F,2.0
O=C(O)C/C=C/OCC(F)(F)F,0.7
CC(=O)O/C=C\[C@H](O)C(F)(F)F,0.0

**C15H24 (±0.7 kcal/mol)**

isomer,ΔH relative to the lowest isomer listed (kcal/mol)
C#C[C@H]1CCC[C@@H]2CCCCC[C@@H]2CC1,54.5
CCc1cccc(C(C)C)c1C(C)(C)C,18.7
CC(C)(C)C(c1ccccc1)C(C)(C)C,10.5
CC(C)CCCCCCc1ccccc1,5.5
CCc1ccc(C(C)(C)C)c(C(C)C)c1,5.4
C[C@H](CCCc1ccccc1)C(C)(C)C,4.8
C[C@H](CCc1ccccc1)CC(C)(C)C,4.0
CC(C)(C)CCCCCc1ccccc1,3.8
C[C@H](CCC(C)(C)C)Cc1ccccc1,2.4
CC(C)CCc1cccc(C(C)(C)C)c1,0.7
CCC(C)(C)c1cccc(C(C)(C)C)c1,0.7
CC(C)c1cccc(CCC(C)(C)C)c1,0.0

**C7H9NO3 (±0.2 kcal/mol)**

isomer,ΔH relative to the lowest isomer listed (kcal/mol)
C=C[C@H]1C(=O)N[C@H]1CC(=O)O,0.2
C=C[C@H]1C(=O)N[C@@H]1CC(=O)O,0.0